Calculated deprotonation enthalpies (gas phase, 298.15 K, ±2 kJ/mol):

COc1ccc(N)o1:

| ion formed | atom | deprotonation enthalpy (kJ/mol) |
| --- | --- | --- |
| COc1ccc([NH-])o1 | N | 1527.8 |

ON=C(CB(O)O)Cc1ccccc1:

| ion formed | atom | deprotonation enthalpy (kJ/mol) |
| --- | --- | --- |
| [O-]B(O)CC(Cc1ccccc1)=NO | O | 1474.6 |